## Conformers (computed, gas phase, atoms numbered as in the SMILES, hydrogens last, ±0.4 kJ/mol)

### c1ncc2c(n1)[C@@H]1CCSC[C@@H]1CC2

conformer: shape, ΔE (kJ/mol)
1: C5 on C7 equatorial; C13 on C12 axial, 0.0
2: differs in other angles, 15.9
3: differs in other angles, 18.3

### c1ncc2c(n1)[C@@H]1CCSC[C@H]1CC2

1: C5 on C7 equatorial; C13 on C12 equatorial, 0.0
2: differs in other angles, 20.8
3: differs in other angles, 29.5